**Calculated enthalpies of isomers of C7H12O (isolated molecules, 298.15 K, ±0.4 kcal/mol)**

isomer: enthalpy above the lowest of these (kcal/mol)
- CCC/C=C/C(C)=O: 0.0
- C=C/C=C(\O)CCC: 10.1
- C=CCC/C(O)=C/C: 14.3
- CC/C=C/C=C/CO: 16.3
- CC/C=C/C=C/OC: 22.6
- CC(C)(C)C=C=CO: 27.2
- OC/C=C/CC1CC1: 28.5
- CC(C)CC=C=CO: 29.9
- CO/C=C/CC1CC1: 34.8
- COC=C=CC(C)C: 38.7
- CCCC=C=COC: 40.4
- CCC=C=CCOC: 41.4